Bond strengths of CC(N=O)[Si](C)(C)C, calculated (gas phase, 298.15 K, machine-learned potential, ±0.5 kcal/mol):

bond: radicals formed | bond dissociation enthalpy (kcal/mol)
C-H: [CH2][Si](C)(C)C(C)N=O + [H] (hydrogen atom) | 101.4
C-H: [CH2]C(N=O)[Si](C)(C)C + [H] (hydrogen atom) | 98.2
C-Si: CC(N=O)[Si](C)C + [CH3] (methyl radical) | 91.8
C-H: C[C](N=O)[Si](C)(C)C + [H] (hydrogen atom) | 68.1
C-Si: C[CH]N=O + C[Si](C)C | 60.6
C-C: [CH3] (methyl radical) + C[Si](C)(C)[CH]N=O | 58.2
C-N: C[CH][Si](C)(C)C + [N]=O | 39.7